Vibrations (calculated, gas phase, harmonic):

C=C(CO/C=C/c1ccc(F)cc1)S(C)(=O)=O, C12H13FO3S:

Harmonic vibrations (cm^-1): 21, 24, 42, 62, 88, 91, 144, 156, 186, 199, 229, 252, 290, 327, 343, 362, 399, 413, 422, 444, 467, 485, 510, 529, 582, 623, 646, 680, 723, 729, 804, 813, 818, 828, 857, 893, 951, 958, 974, 976, 982, 985, 997, 1007, 1033, 1038, 1113, 1166, 1178, 1191, 1243, 1258, 1270, 1295, 1305, 1323, 1343, 1351, 1362, 1371, 1402, 1444, 1448, 1455, 1467, 1506, 1553, 1635, 1658, 1691, 1697, 3024, 3064, 3080, 3151, 3168, 3182, 3189, 3191, 3191, 3205, 3216, 3216, 3253
Zero-point energy: 144.7 kcal/mol
Entropy at 298.15 K (vibrations below 60 cm^-1 counted as 60): 548.1 J/(mol K)
Rotational constants (GHz): 1.487, 0.127, 0.123

C=C(CO/C=C\c1ccc(F)cc1)S(C)(=O)=O, C12H13FO3S:

Harmonic vibrations (cm^-1): 19, 30, 38, 73, 82, 104, 145, 180, 192, 214, 246, 270, 306, 322, 334, 350, 417, 425, 443, 465, 472, 486, 492, 564, 616, 640, 646, 704, 723, 736, 764, 798, 803, 832, 851, 861, 929, 953, 962, 974, 980, 985, 986, 996, 1034, 1054, 1117, 1126, 1168, 1182, 1221, 1243, 1268, 1278, 1316, 1324, 1340, 1351, 1369, 1395, 1434, 1441, 1451, 1456, 1463, 1496, 1551, 1632, 1656, 1684, 1706, 3038, 3063, 3138, 3147, 3160, 3166, 3181, 3187, 3188, 3211, 3216, 3233, 3249
Zero-point energy: 144.9 kcal/mol
Entropy at 298.15 K (vibrations below 60 cm^-1 counted as 60): 540.7 J/(mol K)
Rotational constants (GHz): 0.830, 0.212, 0.191

COc1ccc(CSC(=O)CCC#N)cc1, C12H13NO2S:

Harmonic vibrations (cm^-1): 12, 23, 33, 50, 71, 92, 120, 139, 184, 211, 240, 263, 283, 320, 340, 361, 387, 422, 449, 493, 521, 534, 549, 557, 645, 690, 722, 750, 762, 823, 833, 846, 853, 876, 939, 950, 982, 1007, 1008, 1032, 1082, 1089, 1126, 1182, 1183, 1197, 1211, 1213, 1235, 1254, 1280, 1290, 1336, 1352, 1366, 1388, 1452, 1460, 1466, 1472, 1480, 1507, 1518, 1556, 1629, 1663, 1738, 2301, 3022, 3058, 3074, 3080, 3090, 3111, 3132, 3137, 3158, 3169, 3194, 3208, 3220
Zero-point energy: 143.0 kcal/mol
Entropy at 298.15 K (vibrations below 60 cm^-1 counted as 60): 541.1 J/(mol K)
Rotational constants (GHz): 1.247, 0.185, 0.176

C=Cc1ncnc(S(=O)(=O)Nc2nnno2)c1C(=O)CCl, C9H7ClN6O4S:

Harmonic vibrations (cm^-1): 14, 27, 35, 45, 52, 65, 81, 115, 123, 146, 154, 163, 221, 231, 254, 268, 296, 330, 352, 366, 402, 423, 464, 508, 517, 530, 562, 581, 599, 612, 634, 655, 666, 710, 761, 799, 812, 829, 842, 869, 901, 936, 986, 990, 997, 998, 1029, 1038, 1059, 1120, 1179, 1190, 1208, 1233, 1254, 1286, 1326, 1341, 1342, 1384, 1442, 1444, 1451, 1458, 1470, 1479, 1555, 1604, 1615, 1677, 1766, 3101, 3165, 3168, 3188, 3205, 3266, 3586
Zero-point energy: 112.3 kcal/mol
Entropy at 298.15 K (vibrations below 60 cm^-1 counted as 60): 603.5 J/(mol K)
Rotational constants (GHz): 0.389, 0.229, 0.219

CN(C)c1cc(S(C)(=O)=O)cc2c1CS2, C10H13NO2S2:

Harmonic vibrations (cm^-1): 30, 49, 79, 120, 123, 162, 195, 200, 207, 214, 244, 274, 286, 297, 318, 350, 370, 406, 472, 479, 528, 553, 572, 595, 621, 694, 709, 759, 793, 829, 858, 871, 881, 910, 975, 976, 1017, 1081, 1087, 1094, 1128, 1149, 1165, 1184, 1198, 1219, 1228, 1294, 1350, 1354, 1370, 1380, 1430, 1450, 1458, 1463, 1465, 1480, 1497, 1501, 1509, 1519, 1535, 1602, 1640, 2990, 2994, 3059, 3078, 3100, 3110, 3142, 3144, 3153, 3165, 3176, 3225, 3233
Zero-point energy: 137.8 kcal/mol
Entropy at 298.15 K (vibrations below 60 cm^-1 counted as 60): 514.1 J/(mol K)
Rotational constants (GHz): 0.677, 0.357, 0.249

N#Cc1ccc(C(=O)CC(=O)O)cc1, C10H7NO3:

Harmonic vibrations (cm^-1): 24, 41, 65, 83, 119, 135, 211, 224, 317, 388, 407, 411, 443, 504, 546, 549, 581, 591, 650, 653, 660, 734, 776, 818, 859, 867, 912, 957, 991, 1008, 1036, 1061, 1130, 1153, 1200, 1222, 1225, 1287, 1311, 1321, 1342, 1386, 1436, 1468, 1544, 1609, 1657, 1750, 1818, 2283, 3087, 3151, 3202, 3206, 3216, 3220, 3768
Zero-point energy: 95.2 kcal/mol
Entropy at 298.15 K (vibrations below 60 cm^-1 counted as 60): 465.7 J/(mol K)
Rotational constants (GHz): 1.426, 0.380, 0.324